**Geometry, computed (gas phase, Å, at the energy minimum)**

37
C10H21N3OS2
H -1.6303 -3.4187 1.2259
N -0.3856 1.9971 0.8316
C 1.6478 2.7539 -0.2117
S -1.5820 -4.0480 0.0454
C 0.4251 -1.3988 0.2724
N 0.9841 2.2714 0.8751
C -2.6852 -1.6078 -0.6150
N -0.4212 -0.3792 0.8307
C 3.1280 2.9450 -0.0231
C -1.5266 -2.5422 -0.9810
H -1.7219 -2.9340 -1.9828
S 2.1779 -0.9147 -0.0623
H 3.7656 -0.4114 1.6173
H 3.4150 3.9105 -0.4302
H -0.1391 -0.1074 1.7608
O 1.0714 2.9837 -1.2594
C 2.7293 -0.7405 1.6407
H -3.6638 0.0360 -1.5894
H -0.1126 -1.1397 -1.7869
H 1.4251 2.2243 1.7735
H -0.8305 2.7934 0.3875
H -2.2581 1.8476 -0.9547
C -0.1220 -1.9372 -1.0395
C -0.6778 0.8068 0.0210
H 0.4867 -2.2116 0.9978
H -3.6023 -2.1294 -0.8908
H -0.0311 0.7937 -0.8617
C -2.1341 0.9075 -0.4096
H 3.6370 2.1666 -0.5890
H 3.4342 2.8793 1.0192
C -2.6486 -0.2292 -1.2918
H -2.0723 -0.2708 -2.2200
H -2.7468 0.9654 0.4939
H 2.1400 0.0070 2.1717
H 2.6730 -1.6918 2.1668
H 0.5638 -2.7048 -1.3971
H -2.7118 -1.4720 0.4647

Structure: CS[C@@H]1C[C@@H](S)CCC[C@@H](NNC(C)=O)N1

37
C10H21N3OS2
O -1.1738 2.9894 0.2684
C -0.5922 -2.4380 -1.6742
H 2.6316 -1.6553 -0.5244
H -0.1838 -0.8180 1.4684
H -0.7263 4.6928 2.3739
H 1.2459 -2.0064 0.4736
H 1.1761 -4.4183 -0.3703
H -0.8554 -3.2230 -2.3822
H -0.6113 -3.2083 0.3622
S 1.9133 0.6942 -1.9337
N -0.2295 0.1558 -0.3968
H 0.6755 2.7340 -1.4617
C 1.7190 2.4295 -1.4882
H 0.4073 3.5343 3.0989
C -0.7303 2.8132 1.3937
C 1.5467 -1.5654 -0.4798
H 1.3058 -2.0076 -2.5696
H -0.4442 1.1407 -0.4831
C 0.9403 -2.3914 -1.6145
H -0.6956 1.5839 3.0238
H -2.6318 -1.0252 -0.3191
C -0.0202 3.8920 2.1649
H -2.3382 1.0494 0.9129
C -1.9035 -1.4845 0.3566
N -1.6680 0.5975 1.5304
H -2.4432 -1.8103 1.2477
H 1.7307 0.3638 0.4015
C 1.2010 -0.0772 -0.4583
H 0.7694 4.2983 1.5378
H 2.1889 2.6256 -0.5247
H -2.1046 -3.4147 -0.4973
H -0.9458 -1.4920 -2.0798
H 2.2351 3.0053 -2.2529
N -0.8394 1.6161 2.0297
C -1.2923 -2.7064 -0.3324
S 1.6591 -4.0720 -1.5702
C -0.9161 -0.4015 0.7687

Structure: CS[C@@H]1C[C@@H](S)CCC[C@H](NNC(C)=O)N1

37
C10H21N3OS2
H 0.4362 -1.3480 0.4216
H -2.5503 0.5208 0.1974
H 1.5206 -0.7513 3.1798
C 1.6773 0.3982 0.4708
H -2.1104 -2.8993 -2.6761
C -1.3970 -2.2054 -3.1132
C -0.2582 0.3659 2.8669
C -1.6517 -0.8352 -2.5445
H 0.3750 -0.5447 -2.1992
C 2.8952 1.5033 -1.7975
H -2.2734 -0.2588 2.4757
N 0.7040 1.4476 0.3800
H 1.1326 2.2927 0.0340
H -2.0103 1.4656 2.3649
H 1.9774 2.0140 -2.0810
H -1.5712 -2.1769 -4.1868
N -0.5638 -0.2187 -2.0223
S -0.1413 -2.4269 2.8348
H -0.4955 0.2841 3.9312
H -0.3846 -2.5551 -2.9215
H -1.3100 -0.6754 0.3146
H 2.0245 -1.6002 1.0850
H -1.0574 2.3233 -0.0474
S 2.5274 -0.1176 -1.1072
O -2.7546 -0.3069 -2.5457
C 0.6536 -0.8100 2.5201
C 1.1812 -0.9068 1.0811
H 3.5019 1.3384 -2.6846
H 0.3265 1.2758 2.7460
C -0.6341 1.3224 -0.1680
H -0.4046 -2.2198 4.1303
C -1.5429 0.3508 0.5833
N -0.6463 1.1306 -1.6365
H 2.4884 0.7956 1.0858
H 3.4692 2.1021 -1.0912
H -1.5550 1.4300 -1.9850
C -1.5784 0.4958 2.1043

Structure: CS[C@@H]1C[C@H](S)CCC[C@H](NNC(C)=O)N1